# Reaction thermochemistry (calculated, isolated molecules, 298.15 K, machine-learned potential, ±0.04 eV)

reaction	type	reaction enthalpy (eV)	ΔG (eV)
C[Si](C)(C)C=C(C#N)C1CC1 + [H][H] -> C[Si](C)(C)CC(C#N)C1CC1	hydrogenation of the C=C bond	-1.150	-0.764
C[Si](C)(C)C=C(C#N)C1CC1 + ClCl -> C[Si](C)(C)C=C(C#N)C1(Cl)CC1 + Cl	chlorination of a saturated carbon	-1.192	-1.153
C[Si](C)(C)C=C(C#N)C1CC1 + C=CC=C -> C[Si](C)(C)C1CC=CCC1(C#N)C1CC1	Diels-Alder reaction with 1,3-butadiene	-1.534	-0.835
C[Si](C)(C)C=C(C#N)C1CC1 + BrBr -> C[Si](C)(C)C(Br)C(Br)(C#N)C1CC1	addition of bromine to the C=C bond	-0.883	-0.334
C[Si](C)(C)C=C(C#N)C1CC1 + ClCl -> C[Si](C)(C)C=C(C#N)C1CC1Cl + Cl	chlorination of a saturated carbon	-1.175	-1.150
C[Si](C)(C)C=C(C#N)C1CC1 + [H][H] -> CC(C)C(C#N)=C[Si](C)(C)C	opening of the three-membered ring with hydrogen	-1.668	-1.319
C[Si](C)(C)C=C(C#N)C1CC1 + C -> CC1CC1 + C[Si](C)(C)C=CC#N	exchange of groups with methane	0.277	0.191
C[Si](C)(C)C=C(C#N)C1CC1 + O -> C[Si](C)(C)CC(O)(C#N)C1CC1	addition of water to the C=C bond	-0.332	0.187
Cc1ccc(C(=Cc2cccs2)C2CC2)cc1 + Br -> Cc1ccc(C(C2CC2)C(Br)c2cccs2)cc1	addition of hydrogen bromide to the C=C bond	-0.487	0.004
Cc1ccc(C(=Cc2cccs2)C2CC2)cc1 + ClCl -> ClCc1ccc(C(=Cc2cccs2)C2CC2)cc1 + Cl	chlorination of a saturated carbon	-1.177	-1.107
Cc1ccc(C(=Cc2cccs2)C2CC2)cc1 + [H][H] -> Cc1ccc(C(=Cc2cccs2)C(C)C)cc1	opening of the three-membered ring with hydrogen	-1.579	-1.222
Cc1ccc(C(=Cc2cccs2)C2CC2)cc1 + ClCl -> Cc1ccc(C(=Cc2cccs2)C2CC2Cl)cc1 + Cl	chlorination of a saturated carbon	-1.250	-1.206
Cc1ccc(C(=Cc2cccs2)C2CC2)cc1 + Br -> Cc1ccc(C(Br)(Cc2cccs2)C2CC2)cc1	addition of hydrogen bromide to the C=C bond	-0.550	-0.037
Cc1ccc(C(=Cc2cccs2)C2CC2)cc1 + Cl -> Cc1ccc(C(C2CC2)C(Cl)c2cccs2)cc1	addition of hydrogen chloride to the C=C bond	-0.388	0.099
Cc1ccc(C(=Cc2cccs2)C2CC2)cc1 + ClCl -> Cc1ccc(C(=Cc2sccc2Cl)C2CC2)cc1 + Cl	chlorination of the aromatic ring	-1.201	-1.159
Cc1ccc(C(=Cc2cccs2)C2CC2)cc1 + C=CC=C -> Cc1ccc(C2(C3CC3)CC=CCC2c2cccs2)cc1	Diels-Alder reaction with 1,3-butadiene	-1.395	-0.683
Cc1ccc(C=C(CCO)C2CC2)cc1 + ClCl -> Cc1ccc(C=C(CC(O)Cl)C2CC2)cc1 + Cl	chlorination of a saturated carbon	-1.491	-1.440
Cc1ccc(C=C(CCO)C2CC2)cc1 + C -> CC1CC1 + Cc1ccc(C=CCCO)cc1	exchange of groups with methane	0.181	0.060
Cc1ccc(C=C(CCO)C2CC2)cc1 + BrBr -> Cc1ccc(C(Br)C(Br)(CCO)C2CC2)cc1	addition of bromine to the C=C bond	-1.028	-0.503
Cc1ccc(C=C(CCO)C2CC2)cc1 + ClCl -> Cc1ccc(C=C(CCO)C2CC2)cc1Cl + Cl	chlorination of the aromatic ring	-1.276	-1.232
Cc1ccc(C=C(CCO)C2CC2)cc1 + ClCl -> Cc1ccc(C=C(C(Cl)CO)C2CC2)cc1 + Cl	chlorination of a saturated carbon	-1.338	-1.308
Cc1ccc(C=C(CCO)C2CC2)cc1 + ClCl -> Cc1ccc(C=C(CCO)C2CC2)c(Cl)c1 + Cl	chlorination of the aromatic ring	-1.291	-1.253
Cc1ccc(C=C(CCO)C2CC2)cc1 + O[N+](=O)[O-] -> Cc1ccc(C=C(CCO)C2CC2)cc1[N+](=O)[O-] + O	nitration of the aromatic ring with nitric acid	-1.226	-1.140
Cc1ccc(C=C(CCO)C2CC2)cc1 + C=CC=C -> Cc1ccc(C2CC=CCC2(CCO)C2CC2)cc1	Diels-Alder reaction with 1,3-butadiene	-1.457	-0.752
FC(=Cc1ccco1)C1CC1 + ClCl -> FC(=Cc1ccco1)C1(Cl)CC1 + Cl	chlorination of a saturated carbon	-1.178	-1.142
FC(=Cc1ccco1)C1CC1 + C -> C=C(F)C1CC1 + Cc1ccco1	exchange of groups with methane	0.272	0.174
FC(=Cc1ccco1)C1CC1 + Br -> FC(C1CC1)C(Br)c1ccco1	addition of hydrogen bromide to the C=C bond	-0.483	-0.003
FC(=Cc1ccco1)C1CC1 + Cl -> FC(C1CC1)C(Cl)c1ccco1	addition of hydrogen chloride to the C=C bond	-0.354	0.119
FC(=Cc1ccco1)C1CC1 + BrBr -> FC(Br)(C1CC1)C(Br)c1ccco1	addition of bromine to the C=C bond	-0.897	-0.371
FC(=Cc1ccco1)C1CC1 + O -> OC(c1ccco1)C(F)C1CC1	addition of water to the C=C bond	-0.259	0.242
FC(=Cc1ccco1)C1CC1 + O[N+](=O)[O-] -> O=[N+]([O-])c1ccoc1C=C(F)C1CC1 + O	nitration of the aromatic ring with nitric acid	-1.234	-1.158
FC(=Cc1ccco1)C1CC1 + Br -> FC(Br)(Cc1ccco1)C1CC1	addition of hydrogen bromide to the C=C bond	-0.635	-0.145
FC(F)(F)OC(=Cc1cccs1)C1CC1 + ClCl -> FC(F)(F)OC(=Cc1ccc(Cl)s1)C1CC1 + Cl	chlorination of the aromatic ring	-1.047	-1.029
FC(F)(F)OC(=Cc1cccs1)C1CC1 + Br -> FC(F)(F)OC(C1CC1)C(Br)c1cccs1	addition of hydrogen bromide to the C=C bond	-0.492	-0.016
FC(F)(F)OC(=Cc1cccs1)C1CC1 + O[N+](=O)[O-] -> O=[N+]([O-])c1csc(C=C(OC(F)(F)F)C2CC2)c1 + O	nitration of the aromatic ring with nitric acid	-1.194	-1.127
FC(F)(F)OC(=Cc1cccs1)C1CC1 + C -> CC1CC1 + FC(F)(F)OC=Cc1cccs1	exchange of groups with methane	0.289	0.176
FC(F)(F)OC(=Cc1cccs1)C1CC1 + O -> OC(Cc1cccs1)(OC(F)(F)F)C1CC1	addition of water to the C=C bond	-0.635	-0.115
FC(F)(F)OC(=Cc1cccs1)C1CC1 + C=CC=C -> FC(F)(F)OC1(C2CC2)CC=CCC1c1cccs1	Diels-Alder reaction with 1,3-butadiene	-1.567	-0.887
FC(F)(F)OC(=Cc1cccs1)C1CC1 + C -> C=C(OC(F)(F)F)C1CC1 + Cc1cccs1	exchange of groups with methane	0.320	0.185
FC(F)(F)OC(=Cc1cccs1)C1CC1 + ClCl -> FC(F)(F)OC(=Cc1sccc1Cl)C1CC1 + Cl	chlorination of the aromatic ring	-1.241	-1.209
FCC(=C[SiH3])C1CC1 + BrBr -> FCC(Br)(C([SiH3])Br)C1CC1	addition of bromine to the C=C bond	-1.163	-0.626
FCC(=C[SiH3])C1CC1 + Br -> FCC(Br)(C[SiH3])C1CC1	addition of hydrogen bromide to the C=C bond	-0.766	-0.261
FCC(=C[SiH3])C1CC1 + O -> OC(CF)(C[SiH3])C1CC1	addition of water to the C=C bond	-0.577	-0.072
FCC(=C[SiH3])C1CC1 + C -> CCF + [SiH3]C=CC1CC1	exchange of groups with methane	0.125	0.004
FCC(=C[SiH3])C1CC1 + Br -> FCC(C([SiH3])Br)C1CC1	addition of hydrogen bromide to the C=C bond	-0.706	-0.216
FCC(=C[SiH3])C1CC1 + Cl -> FCC(C([SiH3])Cl)C1CC1	addition of hydrogen chloride to the C=C bond	-0.578	-0.095
FCC(=C[SiH3])C1CC1 + C -> CC(=C[SiH3])C1CC1 + CF	exchange of groups with methane	0.179	0.087
FCC(=C[SiH3])C1CC1 + Cl -> FCC(Cl)(C[SiH3])C1CC1	addition of hydrogen chloride to the C=C bond	-0.721	-0.220